## Geometry (calculated, isolated molecules, Å, at the energy minimum)

22
C3H8B2N4O5
O 2.490 1.709 -0.020
N -1.656 -2.138 2.219
O 3.284 2.456 -2.106
C -1.470 -0.906 1.737
H -1.715 -3.005 1.714
H 3.269 2.172 0.292
H -2.153 0.019 -0.025
N -1.636 -0.825 3.860
H -1.320 -1.673 -1.315
N -1.757 -2.072 3.557
N -1.453 -0.064 2.744
B 2.359 1.782 -1.368
C -1.305 -0.599 0.287
H 3.090 2.435 -3.043
O -0.641 -0.048 -2.405
O 1.299 1.175 -2.002
H 0.000 1.077 0.602
B 0.249 0.455 -1.496
C -0.004 0.151 0.024
H -0.409 0.185 -3.307
H 0.833 -0.430 0.420
O -1.356 -1.857 -0.371

Structure: OB(O)OB(O)C[C@@H](O)c1nnn[nH]1

14
C3H6BrNO3
C -0.273 0.968 0.517
H 0.343 -1.028 -1.396
H 1.195 -0.225 1.426
H -1.230 -1.374 0.646
H 0.424 1.761 0.273
H 1.550 -1.850 -0.384
O -0.446 -1.364 1.207
O -1.397 1.969 -1.255
O -1.964 -0.052 -0.725
C 1.061 -0.905 -0.591
Br 2.435 0.305 -1.240
H -0.825 1.211 1.423
N -1.287 0.965 -0.582
C 0.414 -0.380 0.682

Structure: O=[N+]([O-])C[C@@H](O)CBr

33
C12H15N5O
C 0.359 1.921 -1.136
N -0.173 -2.306 -1.384
H 2.237 1.819 -2.281
H 1.927 2.095 2.288
N 0.118 0.527 -1.273
C -1.123 0.023 -1.312
H -0.850 1.990 2.153
H -0.179 -4.447 -1.406
C 1.582 2.512 -1.775
H -3.252 -1.591 -1.335
H -2.917 -4.156 -1.353
C -0.833 -1.254 1.923
H -1.383 -2.178 1.895
H 2.797 0.564 2.182
C 0.697 0.403 1.900
N -1.468 -0.051 2.078
H 0.877 -0.116 -1.096
H 3.295 1.632 0.258
C 1.508 2.375 -0.278
H 1.342 3.285 0.296
C -1.175 -1.454 -1.354
O -2.165 0.675 -1.328
C 1.984 1.143 1.744
N 2.322 1.364 0.329
H -2.459 0.076 2.138
C -2.130 -3.426 -1.354
C 0.512 -1.005 1.812
H 1.279 -1.745 1.657
N -2.374 -2.080 -1.336
H -0.556 2.491 -1.124
H 1.512 3.497 -2.210
C -0.763 -3.544 -1.382
C -0.549 0.961 2.064

Structure: O=C(N[C@@H]1C[C@@H]1NCc1cc[nH]c1)c1ncc[nH]1